**Deprotonation enthalpies of CS(=O)C1COO1 (calculated, isolated molecules, 298.15 K, machine-learned potential, ±1.8 kJ/mol)**

{"ion_formed": "[CH2-]S(=O)C1COO1", "atom": "C", "deprotonation_enthalpy_kj_per_mol": 1525}